**Proton affinities, calculated (gas phase, 298.15 K, ±2 kJ/mol)**

CC(=O)NCSCOC(C)=O

{"ion_formed": "CC(=O)OCSCNC(C)=[OH+]", "atom": "O", "proton_affinity_kj_per_mol": 927}
{"ion_formed": "CC(=O)NCSCOC(C)=[OH+]", "atom": "O", "proton_affinity_kj_per_mol": 893}
{"ion_formed": "CC(=O)NC[SH+]COC(C)=O", "atom": "S", "proton_affinity_kj_per_mol": 821}

C=C(C)c1ccnc(B(O)O)n1

{"ion_formed": "C=C(C)c1cc[nH+]c(B(O)O)n1", "atom": "N", "proton_affinity_kj_per_mol": 946}
{"ion_formed": "C=C(C)c1ccnc(B(O)O)[nH+]1", "atom": "N", "proton_affinity_kj_per_mol": 945}

CC(=O)c1cc(N(C)C)n[nH]1

{"ion_formed": "CC(=O)c1cc(N(C)C)[nH+][nH]1", "atom": "N", "proton_affinity_kj_per_mol": 929}
{"ion_formed": "CC(=O)c1cc([NH+](C)C)n[nH]1", "atom": "N", "proton_affinity_kj_per_mol": 924}
{"ion_formed": "CC(=[OH+])c1cc(N(C)C)n[nH]1", "atom": "O", "proton_affinity_kj_per_mol": 864}

CN(C)N1CC(CN)CC1=O

{"ion_formed": "CN(C)N1CC(CN)CC1=[OH+]", "atom": "O", "proton_affinity_kj_per_mol": 956}
{"ion_formed": "C[NH+](C)N1CC(CN)CC1=O", "atom": "N", "proton_affinity_kj_per_mol": 954}
{"ion_formed": "CN(C)N1CC(C[NH3+])CC1=O", "atom": "N", "proton_affinity_kj_per_mol": 918}

CSC1CC(C#N)C(=O)O1

{"ion_formed": "CSC1CC(C#N)C(=[OH+])O1", "atom": "O", "proton_affinity_kj_per_mol": 800}
{"ion_formed": "CSC1CC(C#[NH+])C(=O)O1", "atom": "N", "proton_affinity_kj_per_mol": 784}
{"ion_formed": "C[SH+]C1CC(C#N)C(=O)O1", "atom": "S", "proton_affinity_kj_per_mol": 769}

CC(=O)NC(=S)Cc1ccc(C#N)cc1

{"ion_formed": "CC(=O)NC(=[SH+])Cc1ccc(C#N)cc1", "atom": "S", "proton_affinity_kj_per_mol": 875}
{"ion_formed": "CC(=[OH+])NC(=S)Cc1ccc(C#N)cc1", "atom": "O", "proton_affinity_kj_per_mol": 869}
{"ion_formed": "CC(=O)NC(=S)Cc1ccc(C#[NH+])cc1", "atom": "N", "proton_affinity_kj_per_mol": 829}

CP(C)CSC(=O)CCCO

{"ion_formed": "C[PH+](C)CSC(=O)CCCO", "atom": "P", "proton_affinity_kj_per_mol": 968}
{"ion_formed": "CP(C)CSC(=[OH+])CCCO", "atom": "O", "proton_affinity_kj_per_mol": 915}
{"ion_formed": "CP(C)C[SH+]C(=O)CCCO", "atom": "S", "proton_affinity_kj_per_mol": 817}